Calculated bonds broken and formed (isolated molecules, 298.15 K, bond dissociation enthalpies in kJ/mol, from a machine-learned potential, ±2 kJ/mol):

C=CCC(=O)NCC(C)=O + CCl -> CNCC(C)=O + C=CCC(=O)Cl: ΔH 66 kJ/mol
  broken: N-C in C=CCC(=O)NCC(C)=O 409, C-Cl in CCl 350
  formed: N-C in CNCC(C)=O 341, C-Cl in C=CCC(=O)Cl 352